Vibrations, computed (isolated molecules, harmonic)

CC(C)[C@@]1(Br)OC[C@@H](C(C)(C)F)[C@H]1N(C)CCc1ccsc1, C17H27BrFNOS:

Vibrational wavenumbers, cm⁻¹: 11, 42, 51, 67, 78, 90, 90, 105, 131, 141, 153, 167, 188, 199, 208, 220, 227, 230, 243, 248, 257, 274, 285, 306, 310, 324, 354, 374, 376, 401, 404, 450, 468, 486, 493, 523, 547, 553, 613, 642, 668, 688, 697, 725, 783, 799, 811, 847, 851, 874, 889, 900, 918, 928, 934, 943, 949, 959, 977, 988, 1009, 1016, 1025, 1036, 1060, 1071, 1100, 1110, 1116, 1121, 1149, 1172, 1179, 1182, 1187, 1209, 1212, 1231, 1242, 1256, 1268, 1276, 1282, 1287, 1333, 1338, 1347, 1369, 1376, 1384, 1401, 1406, 1410, 1416, 1419, 1420, 1424, 1436, 1450, 1467, 1474, 1483, 1494, 1495, 1497, 1498, 1503, 1505, 1509, 1519, 1522, 1532, 1536, 1588, 2998, 3013, 3023, 3042, 3046, 3047, 3054, 3056, 3064, 3075, 3084, 3087, 3108, 3109, 3115, 3121, 3122, 3127, 3132, 3134, 3135, 3138, 3138, 3160, 3206, 3238, 3252
Zero-point energy: 262.5 kcal/mol
Entropy at 298.15 K (vibrations below 60 cm^-1 counted as 60): 680.9 J/(mol K)
Rotational constants (GHz): 0.317, 0.135, 0.108

CC(C)[C@@]1(Br)OC[C@H](C(C)(C)F)[C@H]1N(C)CCc1ccsc1, C17H27BrFNOS:

Vibrational wavenumbers, cm⁻¹: 22, 43, 58, 63, 70, 90, 101, 107, 124, 171, 172, 185, 192, 212, 222, 225, 230, 238, 246, 255, 266, 280, 289, 309, 327, 342, 360, 363, 391, 414, 447, 452, 463, 490, 511, 524, 550, 555, 574, 639, 645, 676, 695, 739, 779, 807, 843, 846, 849, 877, 896, 903, 920, 924, 936, 937, 941, 963, 978, 996, 1006, 1030, 1039, 1045, 1059, 1087, 1096, 1100, 1109, 1132, 1152, 1155, 1172, 1185, 1188, 1197, 1212, 1235, 1243, 1263, 1266, 1269, 1293, 1304, 1306, 1326, 1335, 1358, 1373, 1379, 1398, 1403, 1412, 1415, 1419, 1422, 1431, 1434, 1450, 1463, 1477, 1493, 1494, 1496, 1498, 1500, 1503, 1507, 1509, 1514, 1518, 1521, 1532, 1587, 2956, 2963, 3038, 3042, 3044, 3044, 3045, 3047, 3055, 3063, 3068, 3070, 3099, 3116, 3120, 3123, 3130, 3132, 3137, 3137, 3138, 3145, 3158, 3159, 3206, 3233, 3252
Zero-point energy: 262.7 kcal/mol
Entropy at 298.15 K (vibrations below 60 cm^-1 counted as 60): 671.8 J/(mol K)
Rotational constants (GHz): 0.277, 0.192, 0.158

FC(F)(F)/C=C/[C@@H]1C[C@H]1c1ccco1, C10H9F3O:

Vibrational wavenumbers, cm⁻¹: 27, 38, 44, 78, 121, 139, 182, 254, 295, 331, 384, 434, 440, 482, 574, 581, 610, 642, 680, 716, 750, 817, 832, 858, 874, 879, 898, 907, 920, 966, 993, 995, 1032, 1079, 1100, 1108, 1125, 1141, 1172, 1173, 1218, 1228, 1234, 1263, 1282, 1314, 1335, 1374, 1413, 1450, 1503, 1552, 1648, 1735, 3153, 3161, 3164, 3181, 3198, 3246, 3259, 3269, 3293
Zero-point energy: 107.4 kcal/mol
Entropy at 298.15 K (vibrations below 60 cm^-1 counted as 60): 471.1 J/(mol K)
Rotational constants (GHz): 1.850, 0.241, 0.226

FC(F)(F)/C=C\[C@@H]1C[C@H]1c1ccco1, C10H9F3O:

Vibrational wavenumbers, cm⁻¹: 25, 32, 37, 76, 125, 142, 182, 282, 301, 336, 373, 439, 491, 520, 574, 598, 610, 653, 700, 724, 745, 751, 821, 828, 879, 883, 898, 918, 923, 956, 985, 993, 1033, 1067, 1092, 1105, 1116, 1134, 1171, 1174, 1215, 1228, 1231, 1262, 1266, 1296, 1337, 1400, 1433, 1471, 1502, 1553, 1650, 1713, 3149, 3153, 3156, 3210, 3222, 3247, 3256, 3268, 3291
Zero-point energy: 107.5 kcal/mol
Entropy at 298.15 K (vibrations below 60 cm^-1 counted as 60): 467.6 J/(mol K)
Rotational constants (GHz): 1.529, 0.325, 0.289

CCO[C@@H]1CNC[C@@]2(CC)CCCC[C@@H]12, C13H25NO:

Vibrational wavenumbers, cm⁻¹: 36, 49, 85, 106, 129, 167, 180, 205, 227, 251, 272, 290, 297, 330, 344, 358, 389, 418, 440, 471, 493, 524, 539, 601, 641, 721, 769, 794, 810, 824, 844, 873, 882, 903, 916, 945, 969, 993, 1002, 1034, 1043, 1056, 1063, 1067, 1087, 1100, 1126, 1144, 1152, 1159, 1180, 1188, 1191, 1192, 1221, 1222, 1262, 1298, 1300, 1306, 1322, 1325, 1330, 1347, 1359, 1365, 1373, 1382, 1387, 1391, 1396, 1402, 1404, 1414, 1423, 1442, 1481, 1487, 1488, 1491, 1492, 1498, 1499, 1503, 1508, 1510, 1513, 1518, 1533, 2974, 2986, 3012, 3018, 3024, 3026, 3026, 3029, 3031, 3033, 3036, 3043, 3048, 3053, 3071, 3074, 3077, 3086, 3093, 3098, 3113, 3119, 3128, 3134, 3519
Zero-point energy: 232.9 kcal/mol
Entropy at 298.15 K (vibrations below 60 cm^-1 counted as 60): 508.9 J/(mol K)
Rotational constants (GHz): 0.838, 0.437, 0.381